Bond lengths and angles of CC(C)[C@H]1C=C[C@H]([S@@](C)=O)C=C1 (calculated, isolated molecules, atoms numbered as in the SMILES, hydrogens last)

{"bond": "C1-C2", "length_angstrom": 1.524}
{"bond": "C2-C3", "length_angstrom": 1.523}
{"bond": "C2-C4", "length_angstrom": 1.549}
{"bond": "C4-C5", "length_angstrom": 1.500}
{"bond": "C5=C6", "length_angstrom": 1.335}
{"bond": "C6-C7", "length_angstrom": 1.488}
{"bond": "C7-S8", "length_angstrom": 1.850}
{"bond": "S8-C9", "length_angstrom": 1.794}
{"bond": "S8=O10", "length_angstrom": 1.483}
{"bond": "C7-C11", "length_angstrom": 1.491}
{"bond": "C11=C12", "length_angstrom": 1.334}
{"bond": "C12-C4", "length_angstrom": 1.499}

{"angle": "C1-C2-C3", "value_degrees": 110.9}
{"angle": "C1-C2-C4", "value_degrees": 111.6}
{"angle": "C3-C2-C4", "value_degrees": 111.9}
{"angle": "C2-C4-C5", "value_degrees": 112.6}
{"angle": "C2-C4-C12", "value_degrees": 110.5}
{"angle": "C5-C4-C12", "value_degrees": 111.8}
{"angle": "C4-C5-C6", "value_degrees": 124.3}
{"angle": "C5-C6-C7", "value_degrees": 122.8}
{"angle": "C6-C7-S8", "value_degrees": 110.8}
{"angle": "C6-C7-C11", "value_degrees": 114.0}
{"angle": "S8-C7-C11", "value_degrees": 110.0}
{"angle": "C7-S8-C9", "value_degrees": 98.0}
{"angle": "C7-S8-O10", "value_degrees": 106.3}
{"angle": "C9-S8-O10", "value_degrees": 106.6}